## Conformers (calculated, gas phase, atoms numbered as in the SMILES, hydrogens last, machine-learned potential, ±0.1 kcal/mol)

### CC(=O)N[C@@H]1C[C@H](S(C)(=O)=O)CO1

conformer  shape                                                                                     relative energy (kcal/mol)
1          C1-C2-N4-C5 -177°; C2-N4-C5-C6 -152°; C6-C7-S8-C9 -176°; hydrogen bond N4-H···O10 2.06 Å  0.00
2          C1-C2-N4-C5 180°; C2-N4-C5-C6 -152°; C6-C7-S8-C9 -176°; hydrogen bond N4-H···O11 2.06 Å   0.07
3          C1-C2-N4-C5 -174°; C2-N4-C5-C6 -136°; C6-C7-S8-C9 76°; hydrogen bond N4-H···O11 2.10 Å    1.86
4          C1-C2-N4-C5 171°; C2-N4-C5-C6 57°; C6-C7-S8-C9 -59°                                       2.57
5          C1-C2-N4-C5 -169°; C2-N4-C5-C6 -151°; C6-C7-S8-C9 -63°                                    3.39

### COC(=O)c1cc(C(C)(C)C)c(/N=C/c2ccccc2)cc1S

conformer  shape                                                                                          relative energy (kcal/mol)
1          C1-O2-C3-O4 0°; O2-C3-C5-C6 1°; C6-C7-C8-C9 3°; C7-C12-N13-C14 135°; N13-C14-C15-C16 179°      0.00
2          C1-O2-C3-O4 0°; O2-C3-C5-C6 0°; C6-C7-C8-C9 3°; C7-C12-N13-C14 133°; N13-C14-C15-C16 178°      0.59
3          C1-O2-C3-O4 1°; O2-C3-C5-C6 -165°; C6-C7-C8-C9 3°; C7-C12-N13-C14 134°; N13-C14-C15-C16 1°     2.87
4          C1-O2-C3-O4 1°; O2-C3-C5-C6 -164°; C6-C7-C8-C9 117°; C7-C12-N13-C14 -134°; N13-C14-C15-C16 2°  2.88

### CP(C)C[C@@H](C#N)c1ccc(C(F)(F)F)cc1

conformer  shape                                                                         relative energy (kcal/mol)
1          C1-P2-C4-C5 -166°; P2-C4-C5-C6 177°; C4-C5-C8-C9 -77°; C10-C11-C12-F13 -144°  0.00
2          C1-P2-C4-C5 168°; P2-C4-C5-C6 64°; C4-C5-C8-C9 84°; C10-C11-C12-F13 170°      0.73
3          C1-P2-C4-C5 -177°; P2-C4-C5-C6 173°; C4-C5-C8-C9 101°; C10-C11-C12-F13 -23°   1.43
4          C1-P2-C4-C5 76°; P2-C4-C5-C6 65°; C4-C5-C8-C9 85°; C10-C11-C12-F13 51°        1.70
5          C1-P2-C4-C5 -38°; P2-C4-C5-C6 170°; C4-C5-C8-C9 120°; C10-C11-C12-F13 34°     2.87

### CCCC(=N)OCSC

conformer  shape                                                                                       relative energy (kcal/mol)
1          C1-C2-C3-C4 -58°; C2-C3-C4-N5 125°; C3-C4-O6-C7 177°; C4-O6-C7-S8 -176°; O6-C7-S8-C9 68°    0.00
2          C1-C2-C3-C4 -60°; C2-C3-C4-N5 120°; C3-C4-O6-C7 179°; C4-O6-C7-S8 -177°; O6-C7-S8-C9 -69°   0.10
3          C1-C2-C3-C4 -180°; C2-C3-C4-N5 111°; C3-C4-O6-C7 178°; C4-O6-C7-S8 -179°; O6-C7-S8-C9 -70°  0.43
4          C1-C2-C3-C4 180°; C2-C3-C4-N5 111°; C3-C4-O6-C7 178°; C4-O6-C7-S8 179°; O6-C7-S8-C9 70°     0.43

### N[C@]1(S(N)(=O)=O)C[C@H]2CCCC[C@H]2C1

conformer  shape                                                                                           relative energy (kcal/mol)
1          H15-N1-C2-S3 54°; N1-C2-S3-N4 61°; C2-S3-N4-H17 -120°; C7 on C8 axial; C14 on C13 equatorial    0.00
2          H15-N1-C2-S3 -60°; N1-C2-S3-N4 61°; C2-S3-N4-H17 113°; C7 on C8 equatorial; C14 on C13 axial    0.01
3          H15-N1-C2-S3 -57°; N1-C2-S3-N4 180°; C2-S3-N4-H17 -117°; C7 on C8 equatorial; C14 on C13 axial  0.79
4          H15-N1-C2-S3 -171°; N1-C2-S3-N4 57°; C2-S3-N4-H17 75°; C7 on C8 axial; C14 on C13 equatorial    1.78
5          H15-N1-C2-S3 63°; N1-C2-S3-N4 -61°; C2-S3-N4-H17 123°                                           3.24

### N[C@@]12CCCC[C@@H]1[C@@](O)(S(=O)(=O)C1CCCCC1)C2

conformer  shape                                                                                                                                           relative energy (kcal/mol)
1          H20-N1-C2-C3 57°; C7-C8-O9-H31 178°; C7-C8-S10-O11 61°; C8-S10-C13-C14 -68°; hydrogen bond O9-H···O12 2.28 Å                                    0.00
2          H20-N1-C2-C3 -71°; C7-C8-O9-H31 87°; C7-C8-S10-O11 -94°; C8-S10-C13-C14 -176°; hydrogen bond O9-H···O11 2.17 Å                                  2.63
3          H20-N1-C2-C3 167°; C7-C8-O9-H31 172°; C7-C8-S10-O11 64°; C8-S10-C13-C14 -55°; hydrogen bond N1-H···O11 2.10 Å; hydrogen bond O9-H···O12 2.15 Å  2.76
4          H20-N1-C2-C3 175°; C7-C8-O9-H31 68°; C7-C8-S10-O11 -70°; C8-S10-C13-C14 76°; hydrogen bond N1-H···O12 2.12 Å                                    4.21
5          H20-N1-C2-C3 166°; C7-C8-O9-H31 173°; C7-C8-S10-O11 65°; C8-S10-C13-C14 -52°; hydrogen bond N1-H···O11 2.08 Å; hydrogen bond O9-H···O12 2.13 Å  4.59